Proton affinities of CCc1ccc(C=O)s1 (calculated, isolated molecules, 298.15 K, ±0.5 kcal/mol):

{"ion_formed": "CCc1ccc(C=[OH+])s1", "atom": "O", "proton_affinity_kcal_per_mol": 207.6}